Calculated conformers (isolated molecules, atoms numbered as in the SMILES, hydrogens last, from a machine-learned potential, ±0.4 kJ/mol)

CC(=O)Oc1cc2ccc(S)cc2o1:

| conformer | shape | energy above the lowest (kJ/mol) |
| --- | --- | --- |
| 1 | C1-C2-O4-C5 -180°; C2-O4-C5-C6 0°; C9-C10-S11-H21 38° | 0.00 |
| 2 | C1-C2-O4-C5 180°; C2-O4-C5-C6 0°; C9-C10-S11-H21 147° | 0.35 |
| 3 | C1-C2-O4-C5 178°; C2-O4-C5-C6 -2°; C9-C10-S11-H21 -64° | 0.51 |
| 4 | C1-C2-O4-C5 -176°; C2-O4-C5-C6 -105°; C9-C10-S11-H21 29° | 2.85 |
| 5 | C1-C2-O4-C5 179°; C2-O4-C5-C6 107°; C9-C10-S11-H21 37° | 3.17 |

C#C/C=C(/CC(C)=O)C1CC1:

| conformer | shape | energy above the lowest (kJ/mol) |
| --- | --- | --- |
| 1 | C3-C4-C5-C6 116°; C4-C5-C6-C7 -66°; C3-C4-C9-C10 -37° | 0.00 |
| 2 | C3-C4-C5-C6 115°; C4-C5-C6-C7 171°; C3-C4-C9-C10 117° | 1.01 |
| 3 | C3-C4-C5-C6 -110°; C4-C5-C6-C7 -96°; C3-C4-C9-C10 -51° | 5.19 |
| 4 | C3-C4-C5-C6 90°; C4-C5-C6-C7 64°; C3-C4-C9-C10 34° | 5.52 |

CC(=O)NCS[C@@H]1CCOC[C@@H]1[C@@H](C)CO:

| conformer | shape | energy above the lowest (kJ/mol) |
| --- | --- | --- |
| 1 | C1-C2-N4-C5 27°; C2-N4-C5-S6 105°; N4-C5-S6-C7 -61°; C5-S6-C7-C8 -85°; C11-C12-C13-C14 51°; S6 on C7 axial; C13 on C12 equatorial; hydrogen bond N4-H···O16 2.12 Å; hydrogen bond O16-H···O3 1.99 Å | 0.00 |
| 2 | C1-C2-N4-C5 -174°; C2-N4-C5-S6 171°; N4-C5-S6-C7 -69°; C5-S6-C7-C8 -87°; C11-C12-C13-C14 41°; S6 on C7 axial; C13 on C12 equatorial; hydrogen bond N4-H···O16 2.08 Å | 1.52 |
| 3 | C1-C2-N4-C5 -178°; C2-N4-C5-S6 105°; N4-C5-S6-C7 -67°; C5-S6-C7-C8 -74°; C11-C12-C13-C14 -28°; S6 on C7 axial; C13 on C12 equatorial | 5.78 |
| 4 | C1-C2-N4-C5 -176°; C2-N4-C5-S6 103°; N4-C5-S6-C7 -66°; C5-S6-C7-C8 -70°; C11-C12-C13-C14 -64°; S6 on C7 equatorial; C13 on C12 axial | 8.10 |
| 5 | C1-C2-N4-C5 4°; C2-N4-C5-S6 75°; N4-C5-S6-C7 54°; C5-S6-C7-C8 -143°; C11-C12-C13-C14 47°; S6 on C7 axial; C13 on C12 equatorial | 15.14 |